**Tautomers (calculated, isolated molecules, 298.15 K, ±2 kJ/mol)**

{"tautomer_a": "CC(=O)OCCCCCN(C)C", "tautomer_b": "C=C(O)OCCCCCN(C)C", "delta_h_a_to_b_kj_per_mol": 107, "delta_g_a_to_b_kj_per_mol": 109, "b_at_equilibrium": "<1"}
{"tautomer_a": "CC(=O)OCCCCCOC(C)=O", "tautomer_b": "C=C(O)OCCCCCOC(=C)O", "delta_h_a_to_b_kj_per_mol": 224, "delta_g_a_to_b_kj_per_mol": 224, "b_at_equilibrium": "<1"}
{"tautomer_a": "CC(=O)OCCCCCOC(C)=O", "tautomer_b": "C=C(O)OCCCCCOC(C)=O", "delta_h_a_to_b_kj_per_mol": 115, "delta_g_a_to_b_kj_per_mol": 111, "b_at_equilibrium": "<1"}
{"tautomer_a": "CC(=O)OCCCCC[N+](=O)[O-]", "tautomer_b": "CC(=O)OCCCCC=[N+]([O-])O", "delta_h_a_to_b_kj_per_mol": 47, "delta_g_a_to_b_kj_per_mol": 49, "b_at_equilibrium": "<1"}
{"tautomer_a": "CC(=O)OCCCCC[N+](=O)[O-]", "tautomer_b": "C=C(O)OCCCCC=[N+]([O-])O", "delta_h_a_to_b_kj_per_mol": 137, "delta_g_a_to_b_kj_per_mol": 147, "b_at_equilibrium": "<1"}
{"tautomer_a": "CC(=O)OCCCCC[N+](=O)[O-]", "tautomer_b": "C=C(O)OCCCCC[N+](=O)[O-]", "delta_h_a_to_b_kj_per_mol": 108, "delta_g_a_to_b_kj_per_mol": 110, "b_at_equilibrium": "<1"}
{"tautomer_a": "CC(C)(C)CCCCCC(=O)O", "tautomer_b": "CC(C)(C)CCCCC=C(O)O", "delta_h_a_to_b_kj_per_mol": 109, "delta_g_a_to_b_kj_per_mol": 108, "b_at_equilibrium": "<1"}
{"tautomer_a": "CCCCCCCC(=O)O", "tautomer_b": "CCCCCCC=C(O)O", "delta_h_a_to_b_kj_per_mol": 110, "delta_g_a_to_b_kj_per_mol": 107, "b_at_equilibrium": "<1"}
{"tautomer_a": "CCCCCCCC(N)=O", "tautomer_b": "CCCCCCCC(=N)O", "delta_h_a_to_b_kj_per_mol": 46, "delta_g_a_to_b_kj_per_mol": 46, "b_at_equilibrium": "<1"}
{"tautomer_a": "CCCCCCCC(N)=O", "tautomer_b": "CCCCCCC=C(N)O", "delta_h_a_to_b_kj_per_mol": 98, "delta_g_a_to_b_kj_per_mol": 97, "b_at_equilibrium": "<1"}